Geometry and vibrations (computed, isolated molecules, Å, at the energy minimum)

CC(=S)Cc1ccc([N+](=O)[O-])cc1, C9H9NO2S:

Vibrational wavenumbers, cm⁻¹: 24, 40, 55, 60, 134, 149, 196, 291, 302, 354, 384, 402, 418, 471, 526, 532, 640, 654, 701, 731, 777, 811, 853, 871, 877, 920, 984, 999, 1002, 1022, 1036, 1113, 1134, 1139, 1198, 1219, 1228, 1291, 1333, 1338, 1351, 1387, 1400, 1447, 1477, 1487, 1492, 1534, 1587, 1648, 1656, 3027, 3048, 3090, 3121, 3162, 3187, 3188, 3235, 3236
Zero-point energy: 436.4 kJ/mol
Entropy at 298.15 K (vibrations below 60 cm^-1 counted as 60): 465.8 J/(mol K)
Rotational constants (GHz): 1.848, 0.312, 0.288

22
CC(=S)Cc1ccc([N+](=O)[O-])cc1
C -0.0356 2.8850 -0.9790
C -1.0436 2.4522 0.0408
S -2.6230 2.8033 -0.0711
C -0.4906 1.6286 1.1820
C -0.1390 0.2380 0.7063
C -1.1587 -0.6489 0.3541
C -0.8627 -1.9231 -0.1054
C 0.4695 -2.2953 -0.2104
N 0.7932 -3.6420 -0.6976
O 1.9746 -3.9398 -0.7948
O -0.1382 -4.3819 -0.9764
C 1.5053 -1.4416 0.1288
C 1.1884 -0.1693 0.5884
H 0.5199 2.0187 -1.3439
H -0.5097 3.3935 -1.8116
H 0.6897 3.5541 -0.5103
H 0.4080 2.1125 1.5706
H -1.2320 1.5765 1.9760
H -2.1900 -0.3329 0.4372
H -1.6358 -2.6228 -0.3801
H 2.5264 -1.7751 0.0337
H 1.9839 0.5103 0.8629

CC(=S)Cc1cccs1, C7H8S2:

Vibrational wavenumbers, cm⁻¹: 25, 38, 89, 131, 251, 269, 360, 386, 459, 503, 573, 625, 690, 712, 743, 763, 842, 869, 909, 915, 994, 1017, 1060, 1097, 1126, 1195, 1227, 1259, 1296, 1352, 1395, 1400, 1469, 1480, 1486, 1487, 1578, 3027, 3038, 3091, 3112, 3161, 3206, 3225, 3256
Zero-point energy: 342.1 kJ/mol
Entropy at 298.15 K (vibrations below 60 cm^-1 counted as 60): 404.7 J/(mol K)
Rotational constants (GHz): 2.602, 0.715, 0.635

17
CC(=S)Cc1cccs1
C -0.2125 1.7132 1.5460
C 0.7232 1.8560 0.3855
S 1.0160 3.2728 -0.3472
C 1.3800 0.5741 -0.0791
C 0.3722 -0.4312 -0.5520
C 0.0597 -1.6404 0.0043
C -0.9769 -2.3224 -0.6918
C -1.4351 -1.6110 -1.7622
S -0.6115 -0.1185 -1.9297
H -1.0032 1.0035 1.2951
H -0.6486 2.6682 1.8183
H 0.3254 1.2978 2.4014
H 1.9160 0.1318 0.7648
H 2.1016 0.8080 -0.8591
H 0.5600 -2.0262 0.8804
H -1.3605 -3.2910 -0.4122
H -2.2057 -1.8846 -2.4623